# Calculated conformers of CO/C(=N/c1nnoc1[N+](=O)[O-])c1nc(CCO)c2ncoc2n1 (isolated molecules, atoms numbered as in the SMILES, hydrogens last, from a machine-learned potential, ±0.1 kcal/mol)

conformer,shape,energy above the lowest (kcal/mol)
1,C1-O2-C3-N4 3°; C3-N4-C5-N6 -129°; O8-C9-N10-O11 -3°; O2-C3-C13-N14 31°; N14-C15-C16-C17 18°; hydrogen bond O18-H···N14 2.11 Å,0.00
2,C1-O2-C3-N4 -2°; C3-N4-C5-N6 -55°; O8-C9-N10-O11 175°; O2-C3-C13-N14 144°; N14-C15-C16-C17 55°,0.82
3,C1-O2-C3-N4 -1°; C3-N4-C5-N6 -60°; O8-C9-N10-O11 -6°; O2-C3-C13-N14 -31°; N14-C15-C16-C17 39°; hydrogen bond O18-H···N14 2.08 Å,1.30
4,C1-O2-C3-N4 2°; C3-N4-C5-N6 63°; O8-C9-N10-O11 2°; O2-C3-C13-N14 -148°; N14-C15-C16-C17 91°,2.42
5,C1-O2-C3-N4 -2°; C3-N4-C5-N6 -51°; O8-C9-N10-O11 175°; O2-C3-C13-N14 -43°; N14-C15-C16-C17 -163°; hydrogen bond O18-H···N20 2.00 Å,2.47